## Computed bond dissociation enthalpy by substituent (isolated molecules, 298.15 K, ±0.5 kcal/mol)

substituent	molecule	product	bond dissociation enthalpy (kcal/mol)
methoxycarbonyl	CCCCCCC(=O)OC	C[CH]CCCCC(=O)OC + [H]	98.3
ethyl	CCCCCCCC	C[CH]CCCCCC + [H]	98.4
cyclopropyl	CCCCCCC1CC1	C[CH]CCCCC1CC1 + [H]	98.5
H	hexane, CCCCCC	C[CH]CCCC + [H]	98.7
vinyl	C=CCCCCCC	C=CCCCC[CH]C + [H]	98.7
fluoro	CCCCCCF	C[CH]CCCCF + [H]	98.7
mercapto	CCCCCCS	C[CH]CCCCS + [H]	98.7
acetoxy	CCCCCCOC(C)=O	C[CH]CCCCOC(C)=O + [H]	98.7
chloro	CCCCCCCl	C[CH]CCCCCl + [H]	98.7
benzyl	CCCCCCCc1ccccc1	C[CH]CCCCCc1ccccc1 + [H]	98.8
bromo	CCCCCCBr	C[CH]CCCCBr + [H]	98.8
nitro	CCCCCC[N+](=O)[O-]	C[CH]CCCC[N+](=O)[O-] + [H]	98.8

substituent	molecule	product	bond dissociation enthalpy (kcal/mol)
methoxycarbonyl	COC(=O)C(O)C(=O)OCC1CC1	COC(=O)C(O)[C]=O + [O]CC1CC1	99.6
formyl	O=CC(O)C(=O)OCC1CC1	O=[C]C(O)C=O + [O]CC1CC1	99.8
carbamoyl	NC(=O)C(O)C(=O)OCC1CC1	NC(=O)C(O)[C]=O + [O]CC1CC1	100.5
hydroxy	O=C(OCC1CC1)C(O)O	O=[C]C(O)O + [O]CC1CC1	101.4
H	O=C(CO)OCC1CC1	O=[C]CO + [O]CC1CC1	101.6
ethynyl	C#CC(O)C(=O)OCC1CC1	C#CC(O)[C]=O + [O]CC1CC1	101.7
isopropyl	CC(C)C(O)C(=O)OCC1CC1	CC(C)C(O)[C]=O + [O]CC1CC1	102.2
cyclopropyl	O=C(OCC1CC1)C(O)C1CC1	O=[C]C(O)C1CC1 + [O]CC1CC1	102.2
bromo	O=C(OCC1CC1)C(O)Br	O=[C]C(O)Br + [O]CC1CC1	102.9
trifluoromethyl	O=C(OCC1CC1)C(O)C(F)(F)F	O=[C]C(O)C(F)(F)F + [O]CC1CC1	103.0
nitro	O=C(OCC1CC1)C(O)[N+](=O)[O-]	O=[C]C(O)[N+](=O)[O-] + [O]CC1CC1	103.2
methylsulfonyl	CS(=O)(=O)C(O)C(=O)OCC1CC1	CS(=O)(=O)C(O)[C]=O + [O]CC1CC1	103.8